# Conformers of CC(=O)CCC(=O)C(=O)CC=O, computed (gas phase, atoms numbered as in the SMILES, hydrogens last, ±0.1 kcal/mol)

conformer: shape | relative energy (kcal/mol)
1: C1-C2-C4-C5 165°; C2-C4-C5-C6 -67°; C4-C5-C6-O7 -7°; C5-C6-C8-O9 -16°; C6-C8-C10-C11 -68° | 0.00
2: C1-C2-C4-C5 173°; C2-C4-C5-C6 -65°; C4-C5-C6-O7 -17°; C5-C6-C8-O9 -12°; C6-C8-C10-C11 -69° | 0.01
3: C1-C2-C4-C5 170°; C2-C4-C5-C6 57°; C4-C5-C6-O7 55°; C5-C6-C8-O9 -22°; C6-C8-C10-C11 -177° | 0.32
4: C1-C2-C4-C5 -171°; C2-C4-C5-C6 -57°; C4-C5-C6-O7 -54°; C5-C6-C8-O9 27°; C6-C8-C10-C11 -169° | 0.44
5: C1-C2-C4-C5 -161°; C2-C4-C5-C6 -43°; C4-C5-C6-O7 142°; C5-C6-C8-O9 -18°; C6-C8-C10-C11 -61° | 0.47